Reaction energies, computed (isolated molecules, 298.15 K, machine-learned potential, ±2 kJ/mol)

{"reaction": "COC(Br)C(N)Br -> COC=CN + BrBr (bromine)", "type": "reverse of the addition of bromine to the C=C bond", "heat_of_reaction_kj_per_mol": 130.6, "delta_g_kj_per_mol": 82.0, "log10_k": -14.4}
{"reaction": "COCCN -> COC=CN + [H][H] (hydrogen)", "type": "reverse of the hydrogenation of the C=C bond", "heat_of_reaction_kj_per_mol": 100.2, "delta_g_kj_per_mol": 62.4, "log10_k": -10.9}
{"reaction": "COC(Br)CN -> COC=CN + Br (hydrogen bromide)", "type": "reverse of the addition of hydrogen bromide to the C=C bond", "heat_of_reaction_kj_per_mol": 70.3, "delta_g_kj_per_mol": 23.3, "log10_k": -4.1}
{"reaction": "COC1CC=CCC1N -> COC=CN + C=CC=C (1,3-butadiene)", "type": "reverse of the Diels-Alder reaction with 1,3-butadiene", "heat_of_reaction_kj_per_mol": 158.2, "delta_g_kj_per_mol": 95.6, "log10_k": -16.8}
{"reaction": "O=[N+]([O-])OC=COCCl + Cl (hydrogen chloride) -> COC=CO[N+](=O)[O-] + ClCl (chlorine)", "type": "reverse of the chlorination of a saturated carbon", "heat_of_reaction_kj_per_mol": 119.6, "delta_g_kj_per_mol": 116.7, "log10_k": -20.5}
{"reaction": "COC(Cl)CO[N+](=O)[O-] -> COC=CO[N+](=O)[O-] + Cl (hydrogen chloride)", "type": "reverse of the addition of hydrogen chloride to the C=C bond", "heat_of_reaction_kj_per_mol": 72.7, "delta_g_kj_per_mol": 27.5, "log10_k": -4.8}
{"reaction": "COC1CC=CCC1O[N+](=O)[O-] -> COC=CO[N+](=O)[O-] + C=CC=C (1,3-butadiene)", "type": "reverse of the Diels-Alder reaction with 1,3-butadiene", "heat_of_reaction_kj_per_mol": 176.6, "delta_g_kj_per_mol": 115.2, "log10_k": -20.2}
{"reaction": "COC=CO + O[N+](=O)[O-] (nitric acid) -> COC=CO[N+](=O)[O-] + O (water)", "type": "reverse of the hydrolysis of the nitrate", "heat_of_reaction_kj_per_mol": -3.1, "delta_g_kj_per_mol": 3.2, "log10_k": -0.6}
{"reaction": "COCC(S)Cl -> COC=CS + Cl (hydrogen chloride)", "type": "reverse of the addition of hydrogen chloride to the C=C bond", "heat_of_reaction_kj_per_mol": 37.8, "delta_g_kj_per_mol": -5.3, "log10_k": 0.9}
{"reaction": "COCCS -> COC=CS + [H][H] (hydrogen)", "type": "reverse of the hydrogenation of the C=C bond", "heat_of_reaction_kj_per_mol": 109.5, "delta_g_kj_per_mol": 74.7, "log10_k": -13.1}
{"reaction": "COCC(O)S -> COC=CS + O (water)", "type": "reverse of the addition of water to the C=C bond", "heat_of_reaction_kj_per_mol": 33.8, "delta_g_kj_per_mol": -12.0, "log10_k": 2.1}
{"reaction": "SC=COCCl + Cl (hydrogen chloride) -> COC=CS + ClCl (chlorine)", "type": "reverse of the chlorination of a saturated carbon", "heat_of_reaction_kj_per_mol": 127.9, "delta_g_kj_per_mol": 126.9, "log10_k": -22.2}
{"reaction": "C=COC (methyl vinyl ether) + Cc1ccco1 (2-methylfuran) -> COC=Cc1ccco1 + C (methane)", "type": "reverse of the exchange of groups with methane", "heat_of_reaction_kj_per_mol": -24.9, "delta_g_kj_per_mol": -16.3, "log10_k": 2.9}
{"reaction": "COC1CC=CCC1c1ccco1 -> COC=Cc1ccco1 + C=CC=C (1,3-butadiene)", "type": "reverse of the Diels-Alder reaction with 1,3-butadiene", "heat_of_reaction_kj_per_mol": 143.3, "delta_g_kj_per_mol": 84.1, "log10_k": -14.7}
{"reaction": "COC(Br)C(Br)c1ccco1 -> COC=Cc1ccco1 + BrBr (bromine)", "type": "reverse of the addition of bromine to the C=C bond", "heat_of_reaction_kj_per_mol": 99.2, "delta_g_kj_per_mol": 52.9, "log10_k": -9.3}
{"reaction": "COC=Cc1ccc(Cl)o1 + Cl (hydrogen chloride) -> COC=Cc1ccco1 + ClCl (chlorine)", "type": "reverse of the chlorination of the aromatic ring", "heat_of_reaction_kj_per_mol": 111.6, "delta_g_kj_per_mol": 110.1, "log10_k": -19.3}
{"reaction": "COC=Cc1ccc(Cl)s1 + Cl (hydrogen chloride) -> COC=Cc1cccs1 + ClCl (chlorine)", "type": "reverse of the chlorination of the aromatic ring", "heat_of_reaction_kj_per_mol": 106.6, "delta_g_kj_per_mol": 103.4, "log10_k": -18.1}
{"reaction": "ClCOC=Cc1cccs1 + Cl (hydrogen chloride) -> COC=Cc1cccs1 + ClCl (chlorine)", "type": "reverse of the chlorination of a saturated carbon", "heat_of_reaction_kj_per_mol": 124.3, "delta_g_kj_per_mol": 119.8, "log10_k": -21.0}
{"reaction": "COCC(O)c1cccs1 -> COC=Cc1cccs1 + O (water)", "type": "reverse of the addition of water to the C=C bond", "heat_of_reaction_kj_per_mol": 20.2, "delta_g_kj_per_mol": -27.8, "log10_k": 4.9}
{"reaction": "COC(O)Cc1cccs1 -> COC=Cc1cccs1 + O (water)", "type": "reverse of the addition of water to the C=C bond", "heat_of_reaction_kj_per_mol": 56.2, "delta_g_kj_per_mol": 7.2, "log10_k": -1.3}
{"reaction": "COCC=CCl + Br (hydrogen bromide) -> COCC=CBr + Cl (hydrogen chloride)", "type": "reverse of the exchange of bromine for chlorine", "heat_of_reaction_kj_per_mol": -5.4, "delta_g_kj_per_mol": -6.3, "log10_k": 1.1}
{"reaction": "COCCC(O)Br -> COCC=CBr + O (water)", "type": "reverse of the addition of water to the C=C bond", "heat_of_reaction_kj_per_mol": 76.0, "delta_g_kj_per_mol": 24.4, "log10_k": -4.3}
{"reaction": "COCC(Cl)CBr -> COCC=CBr + Cl (hydrogen chloride)", "type": "reverse of the addition of hydrogen chloride to the C=C bond", "heat_of_reaction_kj_per_mol": 72.3, "delta_g_kj_per_mol": 25.5, "log10_k": -4.5}
{"reaction": "COCCC(Br)Br -> COCC=CBr + Br (hydrogen bromide)", "type": "reverse of the addition of hydrogen bromide to the C=C bond", "heat_of_reaction_kj_per_mol": 70.3, "delta_g_kj_per_mol": 23.3, "log10_k": -4.1}